Calculated tautomers (gas phase, 298.15 K, ±0.17 to 0.4 kcal/mol)

tautomer A: tautomer B | ΔH (A to B) (kcal/mol) | ΔG (A to B) (kcal/mol)
N#CC(=O)CCl: N#CC(O)=CCl | 1.8 | 2.6
C=CCC(CCl)=NO: C=CCC(CCl)N=O | 17.4 | 16.8
C=CC(O)C(=O)OCO: C=CC(O)=C(O)OCO | 20.8 | 20.8
C=CC(O)C(=O)OCO: C=CC(=O)C(O)OCO | 12.5 | 12.3
C=CO (vinyl alcohol): CC=O (acetaldehyde) | -9.7 | -10.2
CSC=CS: CSCC=S | 1.8 | 2.1
CSNC(=O)NCCl: CSNC(O)=NCCl | 17.7 | 17.8
CSNC(=O)NCCl: CSN=C(O)NCCl | 13.8 | 13.9
C=COC(=O)CC=O: C=COC(=O)C=CO | -3.9 | -2.3
O=CCCCC[N+](=O)[O-]: [O-][N+](O)=CCCC=CO | 17.4 | 18.4
O=CCCCC[N+](=O)[O-]: O=[N+]([O-])CCCC=CO | 5.8 | 7.0
O=CCCCC[N+](=O)[O-]: O=CCCCC=[N+]([O-])O | 11.6 | 11.4
O=CCC=CCF: OC=CC=CCF | 3.6 | 4.0
NC1CCN(S)C(=O)C1: NC1C=C(O)N(S)CC1 | 17.9 | 18.3
CC(=O)OC1CC1=O: CC(=O)OC1C=C1O | 7.7 | 8.5
CC(=O)OC1CC1=O: CC(=O)OC1=C(O)C1 | 24.2 | 23.6
CC(=O)OC1CC1=O: C=C(O)OC1CC1=O | 25.0 | 25.8
CC(=O)OC1CC1=O: C=C(O)OC1C=C1O | 36.0 | 37.2
O=C1CCC1CCO: OCCC1=C(O)CC1 | 11.1 | 11.3
O=C1CCC1CCO: OCCC1CC=C1O | 13.3 | 13.6